Calculated enthalpies of homolysis (isolated molecules, 298.15 K, from a machine-learned potential, ±1.9 kJ/mol)

C=CCN(C)C=CCl:

| bond | radicals formed | enthalpy of homolysis (kJ/mol) |
| --- | --- | --- |
| C-N | [CH2]C=C + C[N]C=CCl | 219 |
| C-N | C=CC[N]C=CCl + [CH3] | 279 |
| C-H | C=C[CH]N(C)C=CCl + [H] | 336 |
| C-C | [CH]=C + [CH2]N(C)C=CCl | 383 |
| C-H | [CH2]N(C=CCl)CC=C + [H] | 383 |
| C-Cl | [CH]=CN(C)CC=C + [Cl] | 397 |
| C-N | C=CC[N]C + [CH]=CCl | 401 |
| C-H | C=CCN(C)[C]=CCl + [H] | 431 |
| C-H | C=[C]CN(C)C=CCl + [H] | 451 |
| C-H | C=CCN(C)C=[C]Cl + [H] | 462 |
| C-H | [CH]=CCN(C)C=CCl + [H] | 466 |

C=CN(C)CB(O)O:

| bond | radicals formed | enthalpy of homolysis (kJ/mol) |
| --- | --- | --- |
| C-N | C=C[N]C + [CH2]B(O)O | 276 |
| C-N | C=C[N]CB(O)O + [CH3] | 283 |
| C-H | C=CN(C)[CH]B(O)O + [H] | 346 |
| C-H | [CH2]N(C=C)CB(O)O + [H] | 379 |
| C-B | [CH2]N(C)C=C + O[B]O | 394 |
| C-N | [CH]=C + C[N]CB(O)O | 395 |
| O-H | C=CN(C)CB([O])O + [H] | 443 |
| C-H | C=[C]N(C)CB(O)O + [H] | 450 |
| C-H | [CH]=CN(C)CB(O)O + [H] | 474 |
| B-O | C=CN(C)C[B]O + [OH] | 631 |

C=CN(C)CC(=C)C:

| bond | radicals formed | enthalpy of homolysis (kJ/mol) |
| --- | --- | --- |
| C-N | C=C[N]C + [CH2]C(=C)C | 240 |
| C-N | C=C[N]CC(=C)C + [CH3] | 293 |
| C-H | C=CN(C)[CH]C(=C)C + [H] | 345 |
| C-H | [CH2]C(=C)CN(C)C=C + [H] | 373 |
| C-C | [CH2]N(C)C=C + C=[C]C | 374 |
| C-H | [CH2]N(C=C)CC(=C)C + [H] | 382 |
| C-N | [CH]=C + C=C(C)C[N]C | 403 |
| C-C | C=[C]CN(C)C=C + [CH3] | 417 |
| C-H | C=[C]N(C)CC(=C)C + [H] | 447 |
| C-H | [CH]=C(C)CN(C)C=C + [H] | 469 |
| C-H | [CH]=CN(C)CC(=C)C + [H] | 478 |